Isomers of C17H22OS, calculated (gas phase, 298.15 K, ±0.8 kcal/mol)

| isomer | enthalpy above the lowest of these (kcal/mol) |
| --- | --- |
| COc1c(SCC(C)(C)C)ccc2c(C)cccc12 | 0.0 |
| C(=C/[C@@H]1CSc2ccoc21)/[C@@H]1CC[C@H]2CCC[C@@H]2C1 | 30.6 |